## Bond lengths and angles, calculated (isolated molecules, atoms numbered as in the SMILES, hydrogens last)

### Cc1ccc([C@@H]2C[C@H]2/C=C\OC(F)(F)F)cc1

bond: length (Å)
C1-C2: 1.503
C2:C3: 1.391
C3:C4: 1.392
C4:C5: 1.393
C5-C6: 1.482
C6-C7: 1.507
C7-C8: 1.496
C8-C9: 1.479
C9=C10: 1.328
C10-O11: 1.389
O11-C12: 1.345
C12-F13: 1.318
C12-F14: 1.335
C12-F15: 1.335
C5:C16: 1.398
C16:C17: 1.388
C17:C2: 1.396
C8-C6: 1.517

angle: value (degrees)
C1-C2-C3: 121.4
C1-C2-C17: 120.8
C3-C2-C17: 117.8
C2-C3-C4: 121.1
C3-C4-C5: 121.1
C4-C5-C6: 119.8
C4-C5-C16: 117.9
C6-C5-C16: 122.3
C5-C6-C7: 121.4
C5-C6-C8: 120.8
C7-C6-C8: 59.3
C6-C7-C8: 60.7
C7-C8-C9: 121.9
C7-C8-C6: 60.0

### Cc1ccc([C@@H]2C[C@@H]2/C=C\[S@](C)=O)cc1

bond: length (Å)
C1-C2: 1.503
C2:C3: 1.396
C3:C4: 1.388
C4:C5: 1.397
C5-C6: 1.490
C6-C7: 1.493
C7-C8: 1.514
C8-C9: 1.468
C9=C10: 1.337
C10-S11: 1.771
S11-C12: 1.797
S11=O13: 1.483
C5:C14: 1.392
C14:C15: 1.392
C15:C2: 1.392
C8-C6: 1.524

angle: value (degrees)
C1-C2-C3: 121.0
C1-C2-C15: 121.0
C3-C2-C15: 118.0
C2-C3-C4: 121.0
C3-C4-C5: 120.8
C4-C5-C6: 119.6
C4-C5-C14: 118.3
C6-C5-C14: 122.2
C5-C6-C7: 121.7
C5-C6-C8: 120.5
C7-C6-C8: 60.2
C6-C7-C8: 60.9
C7-C8-C9: 118.4
C7-C8-C6: 58.8

### Cc1ccc([C@@H]2C[C@@H]2/C=C/[N+](=O)[O-])cc1

bond: length (Å)
C1-C2: 1.502
C2:C3: 1.391
C3:C4: 1.393
C4:C5: 1.391
C5-C6: 1.491
C6-C7: 1.491
C7-C8: 1.516
C8-C9: 1.462
C9=C10: 1.331
C10-N11: 1.451
N11=O12: 1.227
N11-O13: 1.222
C5:C14: 1.397
C14:C15: 1.387
C15:C2: 1.397
C8-C6: 1.524

angle: value (degrees)
C1-C2-C3: 121.3
C1-C2-C15: 120.6
C3-C2-C15: 118.1
C2-C3-C4: 121.1
C3-C4-C5: 120.7
C4-C5-C6: 121.6
C4-C5-C14: 118.4
C6-C5-C14: 120.0
C5-C6-C7: 121.3
C5-C6-C8: 120.5
C7-C6-C8: 60.4
C6-C7-C8: 60.9
C7-C8-C9: 118.3
C7-C8-C6: 58.7

### Cc1ccc([C@@H]2C[C@@H]2/C=C\[N+](=O)[O-])cc1

bond: length (Å)
C1-C2: 1.502
C2:C3: 1.398
C3:C4: 1.386
C4:C5: 1.398
C5-C6: 1.490
C6-C7: 1.487
C7-C8: 1.519
C8-C9: 1.460
C9=C10: 1.336
C10-N11: 1.448
N11=O12: 1.225
N11-O13: 1.226
C5:C14: 1.390
C14:C15: 1.394
C15:C2: 1.390
C8-C6: 1.530

angle: value (degrees)
C1-C2-C3: 120.6
C1-C2-C15: 121.4
C3-C2-C15: 118.0
C2-C3-C4: 121.0
C3-C4-C5: 120.9
C4-C5-C6: 119.5
C4-C5-C14: 118.3
C6-C5-C14: 122.2
C5-C6-C7: 121.8
C5-C6-C8: 120.8
C7-C6-C8: 60.4
C6-C7-C8: 61.2
C7-C8-C9: 116.9
C7-C8-C6: 58.4

### Cc1ccc([C@@H]2C[C@H]2/C=C/[N+](=O)[O-])cc1

bond: length (Å)
C1-C2: 1.502
C2:C3: 1.396
C3:C4: 1.388
C4:C5: 1.395
C5-C6: 1.490
C6-C7: 1.491
C7-C8: 1.515
C8-C9: 1.460
C9=C10: 1.331
C10-N11: 1.451
N11=O12: 1.226
N11-O13: 1.223
C5:C14: 1.392
C14:C15: 1.391
C15:C2: 1.393
C8-C6: 1.519

angle: value (degrees)
C1-C2-C3: 120.9
C1-C2-C15: 121.0
C3-C2-C15: 118.1
C2-C3-C4: 121.0
C3-C4-C5: 120.7
C4-C5-C6: 120.3
C4-C5-C14: 118.4
C6-C5-C14: 121.3
C5-C6-C7: 120.9
C5-C6-C8: 118.9
C7-C6-C8: 60.4
C6-C7-C8: 60.7
C7-C8-C9: 118.7
C7-C8-C6: 58.9